Bonds broken and formed, computed (gas phase, 298.15 K, bond dissociation enthalpies in kcal/mol, from a machine-learned potential, ±0.5 kcal/mol):

C#Cc1cccc(C(=O)NCOC)c1 + chlorine, ClCl → hydrogen chloride, Cl + C#Cc1cccc(C(=O)NCOCCl)c1: ΔH -31.4 kcal/mol
  broken: H-C in C#Cc1cccc(C(=O)NCOC)c1 97.0, Cl-Cl in chlorine, ClCl 57.8
  formed: H-Cl in hydrogen chloride, Cl 103.0, C-Cl in C#Cc1cccc(C(=O)NCOCCl)c1 83.2

CCC=C(NC(C)=O)C1CC1 + methane, C → CCCC=C(NC(C)=O)C1CC1 + hydrogen, [H][H]: ΔH 12.9 kcal/mol
  broken: C-H in CCC=C(NC(C)=O)C1CC1 101.4, C-H in methane, C 104.7
  formed: C-C in CCCC=C(NC(C)=O)C1CC1 89.1, H-H in hydrogen, [H][H] 104.1

OOC=CCCc1ccccc1 + hydrogen, [H][H] → C=CCCc1ccccc1 + hydrogen peroxide, OO: ΔH -9.3 kcal/mol
  broken: C-O in OOC=CCCc1ccccc1 84.6, H-H in hydrogen, [H][H] 104.1
  formed: C-H in C=CCCc1ccccc1 111.1, O-H in hydrogen peroxide, OO 86.9